Calculated effects of one substituent (isolated molecules, 298.15 K, from a machine-learned potential, ±2 kJ/mol)

Bond dissociation enthalpy

substituent	molecule	product	bond dissociation enthalpy (kJ/mol)
H	CC(O)CBr	CC([O])CBr + [H]	452
tert-butyl	CC(C)(C)CC(O)CBr	CC(C)(C)CC([O])CBr + [H]	447
methoxycarbonyl	COC(=O)CC(O)CBr	COC(=O)CC([O])CBr + [H]	457
mercapto	OC(CS)CBr	[O]C(CS)CBr + [H]	455
aminomethyl	NCCC(O)CBr	NCCC([O])CBr + [H]	455
acetoxy	CC(=O)OCC(O)CBr	CC(=O)OCC([O])CBr + [H]	457
cyano	N#CCC(O)CBr	N#CCC([O])CBr + [H]	459
bromo	OC(CBr)CBr	[O]C(CBr)CBr + [H]	458
carboxy	O=C(O)CC(O)CBr	[O]C(CBr)CC(=O)O + [H]	457
amino	NCC(O)CBr	NCC([O])CBr + [H]	455
methylsulfonyl	CS(=O)(=O)CC(O)CBr	CS(=O)(=O)CC([O])CBr + [H]	462
methoxy	COCC(O)CBr	COCC([O])CBr + [H]	454
nitro	O=[N+]([O-])CC(O)CBr	[O]C(CBr)C[N+](=O)[O-] + [H]	460
phenyl	OC(CBr)Cc1ccccc1	[O]C(CBr)Cc1ccccc1 + [H]	451
dimethylamino	CN(C)CC(O)CBr	CN(C)CC([O])CBr + [H]	446
fluoro	OC(CF)CBr	[O]C(CF)CBr + [H]	456
benzyl	OC(CBr)CCc1ccccc1	[O]C(CBr)CCc1ccccc1 + [H]	451
hydroxymethyl	OCCC(O)CBr	[O]C(CBr)CCO + [H]	452
ethyl	CCCC(O)CBr	CCCC([O])CBr + [H]	451
carbamoyl	NC(=O)CC(O)CBr	NC(=O)CC([O])CBr + [H]	458

substituent	molecule	product	bond dissociation enthalpy (kJ/mol)
ethyl	C#Cc1cocc1CC	C#Cc1[c]occ1CC + [H]	503
methylthio	C#Cc1cocc1SC	C#Cc1[c]occ1SC + [H]	502
methylsulfonyl	C#Cc1cocc1S(C)(=O)=O	C#Cc1[c]occ1S(C)(=O)=O + [H]	508
bromo	C#Cc1cocc1Br	C#Cc1[c]occ1Br + [H]	505
hydroxy	C#Cc1cocc1O	C#Cc1[c]occ1O + [H]	503
cyano	C#Cc1cocc1C#N	C#Cc1[c]occ1C#N + [H]	509
cyclopropyl	C#Cc1cocc1C1CC1	C#Cc1[c]occ1C1CC1 + [H]	503
aminomethyl	C#Cc1cocc1CN	C#Cc1[c]occ1CN + [H]	503
amino	C#Cc1cocc1N	C#Cc1[c]occ1N + [H]	503
fluoro	C#Cc1cocc1F	C#Cc1[c]occ1F + [H]	505
trifluoromethyl	C#Cc1cocc1C(F)(F)F	C#Cc1[c]occ1C(F)(F)F + [H]	508
carboxy	C#Cc1cocc1C(=O)O	C#Cc1[c]occ1C(=O)O + [H]	508
chloro	C#Cc1cocc1Cl	C#Cc1[c]occ1Cl + [H]	505
acetyl	C#Cc1cocc1C(C)=O	C#Cc1[c]occ1C(C)=O + [H]	506
methoxycarbonyl	C#Cc1cocc1C(=O)OC	C#Cc1[c]occ1C(=O)OC + [H]	507
isopropyl	C#Cc1cocc1C(C)C	C#Cc1[c]occ1C(C)C + [H]	503
methoxy	C#Cc1cocc1OC	C#Cc1[c]occ1OC + [H]	503
phenyl	C#Cc1cocc1-c1ccccc1	C#Cc1[c]occ1-c1ccccc1 + [H]	504
dimethylamino	C#Cc1cocc1N(C)C	C#Cc1[c]occ1N(C)C + [H]	502
H	C#Cc1ccoc1	C#Cc1[c]occ1 + [H]	505

Proton affinity

substituent	molecule	product	proton affinity (kJ/mol)
methyl	CCOC(=O)c1cccc(OC)c1	CC[OH+]C(=O)c1cccc(OC)c1	776
vinyl	C=CCOC(=O)c1cccc(OC)c1	C=CC[OH+]C(=O)c1cccc(OC)c1	781
tert-butyl	COc1cccc(C(=O)OCC(C)(C)C)c1	COc1cccc(C(=O)[OH+]CC(C)(C)C)c1	787
ethyl	CCCOC(=O)c1cccc(OC)c1	CCC[OH+]C(=O)c1cccc(OC)c1	780
hydroxymethyl	COc1cccc(C(=O)OCCO)c1	COc1cccc(C(=O)[OH+]CCO)c1	793
isopropyl	COc1cccc(C(=O)OCC(C)C)c1	COc1cccc(C(=O)[OH+]CC(C)C)c1	782
methylthio	COc1cccc(C(=O)OCSC)c1	COc1cccc(C(=O)[OH+]CSC)c1	784
phenyl	COc1cccc(C(=O)OCc2ccccc2)c1	COc1cccc(C(=O)[OH+]Cc2ccccc2)c1	791
cyclopropyl	COc1cccc(C(=O)OCC2CC2)c1	COc1cccc(C(=O)[OH+]CC2CC2)c1	791
ethynyl	C#CCOC(=O)c1cccc(OC)c1	C#CC[OH+]C(=O)c1cccc(OC)c1	763
methylsulfonyl	COc1cccc(C(=O)OCS(C)(=O)=O)c1	COc1cccc(C(=O)[OH+]CS(C)(=O)=O)c1	768
methoxy	COCOC(=O)c1cccc(OC)c1	COC[OH+]C(=O)c1cccc(OC)c1	782
acetyl	COc1cccc(C(=O)OCC(C)=O)c1	COc1cccc(C(=O)[OH+]CC(C)=O)c1	809
methoxycarbonyl	COC(=O)COC(=O)c1cccc(OC)c1	COC(=O)C[OH+]C(=O)c1cccc(OC)c1	804
hydroxy	COc1cccc(C(=O)OCO)c1	COc1cccc(C(=O)[OH+]CO)c1	767
mercapto	COc1cccc(C(=O)OCS)c1	COc1cccc(C(=O)[OH+]CS)c1	767